Conformers (computed, isolated molecules, atoms numbered as in the SMILES, hydrogens last, machine-learned potential, ±0.4 kJ/mol)

CC(C)[C@@H]1CC[C@@H](S)CC1:

conformer: shape, ΔE (kJ/mol)
- 1: C1-C2-C4-C5 -57°; C6-C7-S8-H24 63°; C2 on C4 equatorial; S8 on C7 equatorial, 0.00
- 2: C1-C2-C4-C5 58°; C6-C7-S8-H24 63°; C2 on C4 equatorial; S8 on C7 equatorial, 0.27
- 3: C1-C2-C4-C5 -179°; C6-C7-S8-H24 -180°; C2 on C4 equatorial; S8 on C7 equatorial, 0.79
- 4: C1-C2-C4-C5 -167°; C6-C7-S8-H24 -180°; C2 on C4 equatorial; S8 on C7 equatorial, 1.08
- 5: C1-C2-C4-C5 -168°; C6-C7-S8-H24 -57°; C2 on C4 equatorial; S8 on C7 equatorial, 1.10

CC(C)[C@@H]1CC[C@H](c2ccc(F)cc2)CC1:

- 1: C1-C2-C4-C5 -57°; C6-C7-C8-C9 118°; C2 on C4 axial; C8 on C7 equatorial, 0.00
- 2: C1-C2-C4-C5 -180°; C6-C7-C8-C9 -130°; C2 on C4 equatorial; C8 on C7 axial, 5.20
- 3: C1-C2-C4-C5 -66°; C6-C7-C8-C9 117°; C2 on C4 equatorial; C8 on C7 axial, 10.85
- 4: C1-C2-C4-C5 -179°; C6-C7-C8-C9 -64°; C2 on C4 equatorial; C8 on C7 axial, 11.39
- 5: C1-C2-C4-C5 52°; C6-C7-C8-C9 -62°; C2 on C4 axial; C8 on C7 equatorial, 14.08

CC(C)[C@@H]1CC[C@@H](c2ccc(N)cc2)CC1:

- 1: C1-C2-C4-C5 -180°; C6-C7-C8-C9 61°; C10-C11-N12-H32 -27°; C2 on C4 equatorial; C8 on C7 equatorial, 0.00
- 2: C1-C2-C4-C5 -70°; C6-C7-C8-C9 58°; C10-C11-N12-H32 156°; C2 on C4 equatorial; C8 on C7 equatorial, 0.23
- 3: C1-C2-C4-C5 176°; C6-C7-C8-C9 -128°; C10-C11-N12-H32 27°, 28.29
- 4: C1-C2-C4-C5 -162°; C6-C7-C8-C9 -114°; C10-C11-N12-H32 -27°, 29.16

CC(C)[C@@H]1CC[C@@H](c2cccs2)CC1:

- 1: C1-C2-C4-C5 -179°; C6-C7-C8-C9 -118°; C2 on C4 equatorial; C8 on C7 equatorial, 0.00
- 2: C1-C2-C4-C5 66°; C6-C7-C8-C9 -117°; C2 on C4 equatorial; C8 on C7 equatorial, 0.28
- 3: C1-C2-C4-C5 -178°; C6-C7-C8-C9 114°; C2 on C4 equatorial; C8 on C7 equatorial, 1.49
- 4: C1-C2-C4-C5 -57°; C6-C7-C8-C9 61°; C2 on C4 equatorial; C8 on C7 equatorial, 2.17

C[C@@H]1CC[C@@H](Br)CC1:

- 1: C1 on C2 equatorial; Br6 on C5 equatorial, 0.00
- 2: C1 on C2 axial; Br6 on C5 axial, 8.04
- 3: differs in other angles, 27.30
- 4: differs in other angles, 28.69

C[C@@H]1CC[C@H](C(F)F)CC1:

- 1: C4-C5-C6-F7 59°; C1 on C2 equatorial; C6 on C5 axial, 0.00
- 2: C4-C5-C6-F7 58°; C1 on C2 equatorial; C6 on C5 axial, 4.13
- 3: C4-C5-C6-F7 -180°, 19.25
- 4: C4-C5-C6-F7 -179°, 19.36